Conformers, computed (isolated molecules, atoms numbered as in the SMILES, hydrogens last, machine-learned potential, ±0.1 kcal/mol)

**CCCNS(=O)(=O)CC(C)=O**

{"conformer": "1", "shape": "C1-C2-C3-N4 65°; C2-C3-N4-S5 -162°; C3-N4-S5-O6 49°; N4-S5-C8-C9 -64°; S5-C8-C9-C10 -101°", "relative_energy_kcal_per_mol": 0.00}
{"conformer": "2", "shape": "C1-C2-C3-N4 179°; C2-C3-N4-S5 159°; C3-N4-S5-O6 177°; N4-S5-C8-C9 64°; S5-C8-C9-C10 100°", "relative_energy_kcal_per_mol": 0.00}
{"conformer": "3", "shape": "C1-C2-C3-N4 63°; C2-C3-N4-S5 166°; C3-N4-S5-O6 178°; N4-S5-C8-C9 64°; S5-C8-C9-C10 101°", "relative_energy_kcal_per_mol": 0.08}
{"conformer": "4", "shape": "C1-C2-C3-N4 64°; C2-C3-N4-S5 -171°; C3-N4-S5-O6 -25°; N4-S5-C8-C9 57°; S5-C8-C9-C10 80°", "relative_energy_kcal_per_mol": 2.01}
{"conformer": "5", "shape": "C1-C2-C3-N4 -180°; C2-C3-N4-S5 156°; C3-N4-S5-O6 161°; N4-S5-C8-C9 -57°; S5-C8-C9-C10 -83°", "relative_energy_kcal_per_mol": 2.24}

**CCCNS(=O)(=O)CC(C)C**

{"conformer": "1", "shape": "C1-C2-C3-N4 61°; C2-C3-N4-S5 82°; C3-N4-S5-O6 -17°; N4-S5-C8-C9 -170°; S5-C8-C9-C10 169°", "relative_energy_kcal_per_mol": 0.00}
{"conformer": "2", "shape": "C1-C2-C3-N4 -61°; C2-C3-N4-S5 -82°; C3-N4-S5-O6 140°; N4-S5-C8-C9 55°; S5-C8-C9-C10 -165°", "relative_energy_kcal_per_mol": 0.23}
{"conformer": "3", "shape": "C1-C2-C3-N4 176°; C2-C3-N4-S5 76°; C3-N4-S5-O6 142°; N4-S5-C8-C9 171°; S5-C8-C9-C10 68°", "relative_energy_kcal_per_mol": 0.31}
{"conformer": "4", "shape": "C1-C2-C3-N4 65°; C2-C3-N4-S5 -153°; C3-N4-S5-O6 179°; N4-S5-C8-C9 171°; S5-C8-C9-C10 71°", "relative_energy_kcal_per_mol": 0.43}
{"conformer": "5", "shape": "C1-C2-C3-N4 -179°; C2-C3-N4-S5 -169°; C3-N4-S5-O6 -141°; N4-S5-C8-C9 -56°; S5-C8-C9-C10 -72°", "relative_energy_kcal_per_mol": 0.58}

**CCCNS(=O)(=O)CC(F)(F)F**

{"conformer": "1", "shape": "C1-C2-C3-N4 64°; C2-C3-N4-S5 -156°; C3-N4-S5-O6 -179°; N4-S5-C8-C9 -67°; S5-C8-C9-F10 -69°", "relative_energy_kcal_per_mol": 0.00}
{"conformer": "2", "shape": "C1-C2-C3-N4 180°; C2-C3-N4-S5 161°; C3-N4-S5-O6 178°; N4-S5-C8-C9 66°; S5-C8-C9-F10 -55°", "relative_energy_kcal_per_mol": 0.03}
{"conformer": "3", "shape": "C1-C2-C3-N4 62°; C2-C3-N4-S5 160°; C3-N4-S5-O6 -48°; N4-S5-C8-C9 66°; S5-C8-C9-F10 -54°", "relative_energy_kcal_per_mol": 0.10}
{"conformer": "4", "shape": "C1-C2-C3-N4 179°; C2-C3-N4-S5 161°; C3-N4-S5-O6 9°; N4-S5-C8-C9 66°; S5-C8-C9-F10 64°", "relative_energy_kcal_per_mol": 0.77}
{"conformer": "5", "shape": "C1-C2-C3-N4 -65°; C2-C3-N4-S5 169°; C3-N4-S5-O6 5°; N4-S5-C8-C9 72°; S5-C8-C9-F10 -53°", "relative_energy_kcal_per_mol": 0.89}

**CCCNS(=O)(=O)CCc1ccccc1**

{"conformer": "1", "shape": "C1-C2-C3-N4 -179°; C2-C3-N4-S5 -172°; C3-N4-S5-O6 -179°; N4-S5-C8-C9 -74°; S5-C8-C9-C10 64°", "relative_energy_kcal_per_mol": 0.00}
{"conformer": "2", "shape": "C1-C2-C3-N4 65°; C2-C3-N4-S5 -165°; C3-N4-S5-O6 -180°; N4-S5-C8-C9 -75°; S5-C8-C9-C10 63°", "relative_energy_kcal_per_mol": 0.14}
{"conformer": "3", "shape": "C1-C2-C3-N4 -63°; C2-C3-N4-S5 164°; C3-N4-S5-O6 156°; N4-S5-C8-C9 -66°; S5-C8-C9-C10 176°", "relative_energy_kcal_per_mol": 2.54}
{"conformer": "4", "shape": "C1-C2-C3-N4 61°; C2-C3-N4-S5 78°; C3-N4-S5-O6 144°; N4-S5-C8-C9 178°; S5-C8-C9-C10 -179°", "relative_energy_kcal_per_mol": 2.89}
{"conformer": "5", "shape": "C1-C2-C3-N4 180°; C2-C3-N4-S5 173°; C3-N4-S5-O6 152°; N4-S5-C8-C9 177°; S5-C8-C9-C10 -178°", "relative_energy_kcal_per_mol": 3.04}